# Geometry, calculated (gas phase, Å, at the energy minimum)

## C#CCC(C)(C)/C(=C/c1cccnn1)[C@H]1CCC[C@@]1(N)OC, C18H25N3O

47
C#CCC(C)(C)/C(=C/c1cccnn1)[C@H]1CCC[C@@]1(N)OC
C -2.73 -1.81 -2.78
C -2.58 -1.80 -1.58
C -2.40 -1.80 -0.13
C -0.92 -1.80 0.34
C -0.30 -3.12 -0.14
C -0.91 -1.87 1.87
C -0.20 -0.57 -0.24
C 0.46 -0.74 -1.41
C 1.09 0.24 -2.30
C 1.06 -0.01 -3.68
C 1.65 0.91 -4.52
C 2.24 2.02 -3.92
N 2.28 2.21 -2.61
N 1.71 1.32 -1.80
C -0.31 0.81 0.38
C -1.68 1.25 0.94
C -1.32 2.34 1.95
C -0.11 1.73 2.66
C 0.74 1.15 1.52
N 1.72 2.14 1.12
O 1.41 -0.05 1.84
C 2.31 0.06 2.92
H -2.88 -1.81 -3.83
H -2.93 -0.94 0.28
H -2.88 -2.69 0.28
H -0.75 -3.94 0.42
H 0.78 -3.14 0.05
H -0.47 -3.31 -1.20
H 0.10 -2.06 2.23
H -1.27 -0.97 2.35
H -1.55 -2.70 2.18
H 0.46 -1.73 -1.85
H 0.56 -0.89 -4.05
H 1.65 0.78 -5.59
H 2.72 2.79 -4.51
H -0.08 1.51 -0.42
H -2.34 1.60 0.15
H -2.19 0.46 1.47
H -1.03 3.26 1.44
H -2.13 2.57 2.63
H -0.44 0.91 3.30
H 0.46 2.43 3.27
H 1.99 1.99 0.16
H 1.34 3.07 1.20
H 2.81 -0.90 3.01
H 3.04 0.85 2.74
H 1.79 0.27 3.86

Rotational constants (GHz): 0.332, 0.269, 0.189

## C#CCC(C)(C)/C(=C\c1cccnn1)[C@H]1CCC[C@@]1(N)OC, C18H25N3O

47
C#CCC(C)(C)/C(=C\c1cccnn1)[C@H]1CCC[C@@]1(N)OC
C 2.20 -1.20 2.65
C 0.99 -1.20 2.55
C -0.46 -1.14 2.39
C -0.93 0.15 1.67
C -0.53 1.34 2.53
C -2.46 0.12 1.62
C -0.39 0.17 0.24
C 0.41 1.10 -0.30
C 1.06 2.29 0.29
C 0.52 3.57 0.08
C 1.19 4.64 0.62
C 2.37 4.37 1.32
N 2.86 3.14 1.47
N 2.20 2.10 0.95
C -0.88 -0.95 -0.66
C -1.84 -0.56 -1.79
C -1.83 -1.77 -2.75
C -0.77 -2.74 -2.21
C 0.16 -1.84 -1.39
N 1.08 -2.59 -0.56
O 0.90 -0.98 -2.24
C 1.79 -1.62 -3.14
H 3.25 -1.18 2.73
H -0.81 -2.02 1.87
H -0.92 -1.16 3.38
H -0.87 2.28 2.09
H 0.55 1.40 2.67
H -0.99 1.24 3.51
H -2.87 0.10 2.63
H -2.84 1.01 1.12
H -2.85 -0.76 1.10
H 0.66 0.97 -1.35
H -0.40 3.69 -0.47
H 0.84 5.66 0.51
H 2.95 5.15 1.77
H -1.41 -1.67 -0.03
H -2.83 -0.33 -1.41
H -1.46 0.33 -2.29
H -1.58 -1.45 -3.76
H -2.81 -2.25 -2.80
H -1.21 -3.48 -1.54
H -0.23 -3.28 -2.98
H 1.50 -1.99 0.13
H 0.61 -3.34 -0.09
H 2.34 -2.41 -2.64
H 1.25 -2.02 -4.00
H 2.48 -0.85 -3.48

Rotational constants (GHz): 0.412, 0.211, 0.194

## O=[N+]([O-])CC(=S)OCc1ccc(F)cc1, C9H8FNO3S

23
O=[N+]([O-])CC(=S)OCc1ccc(F)cc1
O 0.16 -0.62 2.94
N 0.60 0.48 3.23
O 0.14 1.25 4.05
C 1.83 0.91 2.49
C 1.55 1.04 1.01
S 2.66 0.70 -0.12
O 0.32 1.51 0.83
C -0.19 1.61 -0.52
C -0.58 0.26 -1.05
C -0.13 -0.16 -2.29
C -0.52 -1.40 -2.80
C -1.34 -2.19 -2.03
F -1.71 -3.39 -2.51
C -1.80 -1.81 -0.78
C -1.41 -0.57 -0.30
H 2.13 1.87 2.90
H 2.59 0.16 2.66
H 0.57 2.08 -1.15
H -1.04 2.27 -0.41
H 0.54 0.47 -2.86
H -0.18 -1.75 -3.77
H -2.43 -2.47 -0.22
H -1.75 -0.25 0.68

Rotational constants (GHz): 0.890, 0.320, 0.273

## C=C[C@H](N/C=C/C=O)C(F)(F)F, C7H8F3NO

20
C=C[C@H](N/C=C/C=O)C(F)(F)F
C -2.77 0.21 0.98
C -2.28 0.71 -0.15
C -0.88 0.47 -0.64
N -0.02 -0.07 0.38
C 1.04 -0.87 0.08
C 2.06 -1.17 0.91
C 3.08 -2.09 0.45
O 4.05 -2.44 1.10
C -0.29 1.76 -1.21
F -0.17 2.70 -0.27
F -1.07 2.25 -2.19
F 0.92 1.55 -1.73
H -3.79 0.41 1.27
H -2.18 -0.42 1.63
H -2.90 1.32 -0.79
H -0.90 -0.23 -1.48
H 0.02 0.45 1.24
H 1.01 -1.31 -0.91
H 2.15 -0.75 1.90
H 2.94 -2.48 -0.58

Rotational constants (GHz): 1.504, 0.461, 0.385

## C=C[C@H](N/C=C\C=O)C(F)(F)F, C7H8F3NO

20
C=C[C@H](N/C=C\C=O)C(F)(F)F
C 1.74 1.76 0.86
C 0.88 2.00 -0.13
C -0.24 1.07 -0.51
N -0.17 -0.20 0.15
C -1.25 -0.88 0.57
C -1.21 -2.13 1.10
C 0.03 -2.84 1.24
O 1.13 -2.39 0.93
C -0.28 0.88 -2.02
F -1.32 0.12 -2.38
F -0.42 2.06 -2.64
F 0.82 0.30 -2.49
H 2.52 2.47 1.08
H 1.69 0.87 1.47
H 0.96 2.90 -0.72
H -1.20 1.54 -0.26
H 0.71 -0.71 0.21
H -2.20 -0.36 0.46
H -2.13 -2.60 1.42
H -0.04 -3.86 1.67

Rotational constants (GHz): 1.374, 0.622, 0.522

## CC(=O)OCOC(=O)/C=C\CF, C7H9FO4

21
CC(=O)OCOC(=O)/C=C\CF
C 2.22 2.89 -1.28
C 0.76 2.66 -1.07
O -0.02 3.44 -0.60
O 0.41 1.42 -1.52
C -0.95 1.07 -1.33
O -1.16 0.61 -0.01
C -0.85 -0.69 0.21
O -0.46 -1.44 -0.66
C -1.05 -1.05 1.62
C -0.80 -2.28 2.07
C -0.29 -3.43 1.27
F -0.11 -4.51 2.12
H 2.79 2.14 -0.72
H 2.48 3.88 -0.94
H 2.47 2.76 -2.33
H -1.16 0.29 -2.05
H -1.58 1.95 -1.44
H -1.42 -0.27 2.27
H -0.96 -2.50 3.12
H -0.99 -3.72 0.49
H 0.67 -3.21 0.80

Rotational constants (GHz): 2.333, 0.342, 0.334